**Computed tautomeric equilibria (isolated molecules, 298.15 K, machine-learned potential, ±0.4 kcal/mol)**

tautomer A                tautomer B                ΔH (A to B) (kcal/mol)  ΔG (A to B) (kcal/mol)  B at equilibrium (%)
CC(=O)ONCO                C=C(O)ONCO                24.7                    25.0                    <1
O=C(O)CC(=O)OO            O=C(C=C(O)O)OO            7.0                     8.3                     <1
O=C(O)CC(=O)OO            O=C(O)C=C(O)OO            11.8                    12.2                    <1
O=CC1CCOC1                OC=C1CCOC1                8.0                     8.2                     <1
C=C(C)CCCC=O              C=C(C)CCC=CO              9.1                     8.7                     <1
C=CC=C(Cl)C(=O)S          C=CC=C(Cl)C(O)=S          4.5                     4.9                     <1
CC(=O)C=C(O)[N+](=O)[O-]  CC(=O)CC(=O)[N+](=O)[O-]  -10.9                   -11.4                   >99
CC(=O)C=C(O)[N+](=O)[O-]  C=C(O)C=C(O)[N+](=O)[O-]  3.2                     4.0                     <1
CC(=O)C=C(O)[N+](=O)[O-]  C=C(O)CC(=O)[N+](=O)[O-]  1.2                     1.5                     8
CC(=O)C=C(O)[N+](=O)[O-]  CC(O)=CC(=O)[N+](=O)[O-]  -14.4                   -14.0                   >99
COC(=O)C(O)CO             COC(O)C(=O)CO             15.8                    15.3                    <1
COC(=O)C(O)CO             COC(O)=C(O)CO             27.3                    26.7                    <1
COC(=O)C(O)CO             COC(O)C(O)=CO             23.5                    23.4                    <1
COC(=O)C(O)CO             COC(O)C(O)C=O             16.4                    16.6                    <1
CSCC(=O)C(=O)O            CSC=C(O)C(=O)O            2.6                     2.9                     <1
CNC(=O)NCBr               CNC(O)=NCBr               13.3                    13.6                    <1
CNC(=O)NCBr               CN=C(O)NCBr               16.1                    16.3                    <1
NC1CC(=O)N(C=O)C1         NC1C=C(O)N(C=O)C1         19.1                    19.1                    <1
CC(CCF)C(N)=O             CC(CCF)=C(N)O             22.5                    22.8                    <1
CC(CCF)C(N)=O             CC(CCF)C(=N)O             13.2                    13.3                    <1
COCOC(=O)CBr              COCOC(O)=CBr              21.7                    22.0                    <1